# Conformers, calculated (gas phase, atoms numbered as in the SMILES, hydrogens last, ±0.004 eV)

## CO[C@H](CS)Cc1ccns1

| conformer | shape | energy above the lowest (eV) |
| --- | --- | --- |
| 1 | C1-O2-C3-C4 -68°; O2-C3-C4-S5 -59°; C3-C4-S5-H18 48°; O2-C3-C6-C7 180°; C3-C6-C7-C8 -102° | 0.000 |
| 2 | C1-O2-C3-C4 -67°; O2-C3-C4-S5 -60°; C3-C4-S5-H18 49°; O2-C3-C6-C7 -178°; C3-C6-C7-C8 75° | 0.012 |
| 3 | C1-O2-C3-C4 -158°; O2-C3-C4-S5 -64°; C3-C4-S5-H18 57°; O2-C3-C6-C7 -179°; C3-C6-C7-C8 -99° | 0.014 |
| 4 | C1-O2-C3-C4 -160°; O2-C3-C4-S5 -66°; C3-C4-S5-H18 59°; O2-C3-C6-C7 179°; C3-C6-C7-C8 77° | 0.025 |
| 5 | C1-O2-C3-C4 -80°; O2-C3-C4-S5 175°; C3-C4-S5-H18 83°; O2-C3-C6-C7 68°; C3-C6-C7-C8 -61° | 0.035 |

## CO[C@](C[Si](C)(C)C)(c1ccccc1)[C@H](CCO)[C@@H](N)O

| conformer | shape | energy above the lowest (eV) |
| --- | --- | --- |
| 1 | C1-O2-C3-C4 -71°; O2-C3-C4-Si5 -46°; C3-C4-Si5-C6 -46°; O2-C3-C9-C10 -18°; O2-C3-C15-C16 -175° | 0.000 |
| 2 | C1-O2-C3-C4 -68°; O2-C3-C4-Si5 -49°; C3-C4-Si5-C6 63°; O2-C3-C9-C10 -10°; O2-C3-C15-C16 -173° | 0.021 |
| 3 | C1-O2-C3-C4 51°; O2-C3-C4-Si5 55°; C3-C4-Si5-C6 74°; O2-C3-C9-C10 -22°; O2-C3-C15-C16 86°; hydrogen bond O18-H···N20 2.02 Å; hydrogen bond O21-H···O2 1.82 Å | 0.049 |
| 4 | C1-O2-C3-C4 63°; O2-C3-C4-Si5 49°; C3-C4-Si5-C6 -47°; O2-C3-C9-C10 -44°; O2-C3-C15-C16 -40° | 0.062 |
| 5 | C1-O2-C3-C4 -53°; O2-C3-C4-Si5 -61°; C3-C4-Si5-C6 166°; O2-C3-C9-C10 179°; O2-C3-C15-C16 41° | 0.165 |

## CO[C@](C[Si](C)(C)C)(c1ccccc1)[C@@H](CCO)[C@H](N)O

| conformer | shape | energy above the lowest (eV) |
| --- | --- | --- |
| 1 | C1-O2-C3-C4 -62°; O2-C3-C4-Si5 -58°; C3-C4-Si5-C6 -75°; O2-C3-C9-C10 2°; O2-C3-C15-C16 -81°; hydrogen bond O18-H···O21 1.90 Å; hydrogen bond N20-H···O18 2.25 Å | 0.000 |
| 2 | C1-O2-C3-C4 58°; O2-C3-C4-Si5 54°; C3-C4-Si5-C6 90°; O2-C3-C9-C10 144°; O2-C3-C15-C16 53°; hydrogen bond O18-H···N20 1.89 Å; hydrogen bond O21-H···O18 2.03 Å | 0.028 |
| 3 | C1-O2-C3-C4 178°; O2-C3-C4-Si5 -167°; C3-C4-Si5-C6 -166°; O2-C3-C9-C10 34°; O2-C3-C15-C16 -48°; hydrogen bond O18-H···N20 1.94 Å; hydrogen bond O21-H···O18 2.02 Å | 0.085 |
| 4 | C1-O2-C3-C4 49°; O2-C3-C4-Si5 166°; C3-C4-Si5-C6 105°; O2-C3-C9-C10 170°; O2-C3-C15-C16 -71°; hydrogen bond O18-H···O2 1.85 Å; hydrogen bond N20-H···O2 2.07 Å | 0.157 |
| 5 | C1-O2-C3-C4 59°; O2-C3-C4-Si5 -77°; C3-C4-Si5-C6 -124°; O2-C3-C9-C10 149°; O2-C3-C15-C16 170°; hydrogen bond O21-H···O2 1.75 Å | 0.159 |

## CO[C@](C[Si](C)(C)C)(c1ccccc1)[C@@H](CCO)[C@@H](N)O

| conformer | shape | energy above the lowest (eV) |
| --- | --- | --- |
| 1 | C1-O2-C3-C4 -171°; O2-C3-C4-Si5 -29°; C3-C4-Si5-C6 -46°; O2-C3-C9-C10 -176°; O2-C3-C15-C16 -48°; hydrogen bond O18-H···O21 2.05 Å | 0.000 |
| 2 | C1-O2-C3-C4 -60°; O2-C3-C4-Si5 -59°; C3-C4-Si5-C6 -76°; O2-C3-C9-C10 7°; O2-C3-C15-C16 -83° | 0.022 |
| 3 | C1-O2-C3-C4 61°; O2-C3-C4-Si5 53°; C3-C4-Si5-C6 -44°; O2-C3-C9-C10 -45°; O2-C3-C15-C16 -170°; hydrogen bond O18-H···O21 2.14 Å; hydrogen bond N20-H···O2 2.14 Å | 0.067 |
| 4 | C1-O2-C3-C4 82°; O2-C3-C4-Si5 -53°; C3-C4-Si5-C6 -53°; O2-C3-C9-C10 136°; O2-C3-C15-C16 -171°; hydrogen bond O18-H···N20 1.97 Å; hydrogen bond O21-H···O2 1.93 Å | 0.067 |
| 5 | C1-O2-C3-C4 66°; O2-C3-C4-Si5 -179°; C3-C4-Si5-C6 139°; O2-C3-C9-C10 109°; O2-C3-C15-C16 174°; hydrogen bond O18-H···O21 2.01 Å; hydrogen bond N20-H···O18 2.13 Å | 0.092 |